Computed bond strengths (gas phase, 298.15 K, machine-learned potential, ±1.9 kJ/mol)

ON=Cc1nnn[nH]1:

| bond | radicals formed | bond dissociation enthalpy (kJ/mol) |
| --- | --- | --- |
| C-C | [CH]=NO + [c]1nnn[nH]1 | 511 |
| C-H | ON=[C]c1nnn[nH]1 + [H] (hydrogen atom) | 461 |
| N-H | ON=CC1=NN=N[N]1 + [H] (hydrogen atom) | 449 |
| O-H | [O]N=Cc1nnn[nH]1 + [H] (hydrogen atom) | 358 |
| N-O | [OH] (hydroxyl radical) + [N]=Cc1nnn[nH]1 | 277 |

ON=Cc1nnon1:

| bond | radicals formed | bond dissociation enthalpy (kJ/mol) |
| --- | --- | --- |
| C-C | [CH]=NO + [c]1nnon1 | 501 |
| C-H | ON=[C]c1nnon1 + [H] (hydrogen atom) | 451 |
| O-H | [O]N=Cc1nnon1 + [H] (hydrogen atom) | 353 |
| N-O | [OH] (hydroxyl radical) + [N]=Cc1nnon1 | 271 |

ON=Cc1nnsc1O:

| bond | radicals formed | bond dissociation enthalpy (kJ/mol) |
| --- | --- | --- |
| C-C | [CH]=NO + Oc1[c]nns1 | 514 |
| C-O | ON=Cc1[c]snn1 + [OH] (hydroxyl radical) | 492 |
| C-H | ON=[C]c1nnsc1O + [H] (hydrogen atom) | 453 |
| O-H | [O]N=Cc1nnsc1O + [H] (hydrogen atom) | 369 |
| O-H | [O]c1snnc1C=NO + [H] (hydrogen atom) | 360 |
| N-O | [OH] (hydroxyl radical) + [N]=Cc1nnsc1O | 272 |